## Calculated enthalpies of isomers (isolated molecules, 298.15 K)

### C10H13NO (±0.2 kcal/mol)

{"isomer": "N[C@H](Cc1ccccc1)[C@@H]1CO1", "enthalpy_above_the_lowest_of_these_kcal_per_mol": 0.0}
{"isomer": "N[C@H](Cc1ccccc1)[C@H]1CO1", "enthalpy_above_the_lowest_of_these_kcal_per_mol": 0.2}

### C5H9NO4S (±0.2 kcal/mol)

{"isomer": "CS(=O)(=O)[C@H]1C[C@@H](N)C(=O)O1", "enthalpy_above_the_lowest_of_these_kcal_per_mol": 0.0}
{"isomer": "CS(=O)(=O)[C@H]1C[C@H](N)C(=O)O1", "enthalpy_above_the_lowest_of_these_kcal_per_mol": 0.1}

### C10H20 (±0.5 kcal/mol)

{"isomer": "C=CC(C)(C)CC(C)(C)C", "enthalpy_above_the_lowest_of_these_kcal_per_mol": 0.0}
{"isomer": "C=CCC(C)(C)C(C)(C)C", "enthalpy_above_the_lowest_of_these_kcal_per_mol": 0.4}
{"isomer": "CC(C)CC[C@H](C)C1CC1", "enthalpy_above_the_lowest_of_these_kcal_per_mol": 5.3}
{"isomer": "CC(C)C(C)(C)CC1CC1", "enthalpy_above_the_lowest_of_these_kcal_per_mol": 6.2}

### C5H6ClF3O2 (±0.5 kcal/mol)

{"isomer": "CC(=O)O[C@H](CCl)C(F)(F)F", "enthalpy_above_the_lowest_of_these_kcal_per_mol": 0.0}
{"isomer": "O=C(C[C@H](O)Cl)CC(F)(F)F", "enthalpy_above_the_lowest_of_these_kcal_per_mol": 6.1}
{"isomer": "O/C(=C\\CCl)COC(F)(F)F", "enthalpy_above_the_lowest_of_these_kcal_per_mol": 22.0}

### C11H13NO3S (±0.3 kcal/mol)

{"isomer": "COc1ccc(CC(=O)/N=C\\[S@](C)=O)cc1", "enthalpy_above_the_lowest_of_these_kcal_per_mol": 0.0}
{"isomer": "COc1ccc(CC(=O)/N=C/[S@](C)=O)cc1", "enthalpy_above_the_lowest_of_these_kcal_per_mol": 1.3}

### C8H17N3O5 (±0.3 kcal/mol)

{"isomer": "COCO[C@H]1[C@H](C(N)=O)CN(CO)[C@H]1NO", "enthalpy_above_the_lowest_of_these_kcal_per_mol": 0.0}
{"isomer": "COCO[C@H]1[C@H](C(N)=O)CN(CO)[C@@H]1NO", "enthalpy_above_the_lowest_of_these_kcal_per_mol": 1.7}
{"isomer": "COCO[C@H]1[C@@H](C(N)=O)CN(CO)[C@@H]1NO", "enthalpy_above_the_lowest_of_these_kcal_per_mol": 1.9}
{"isomer": "COCO[C@@H]1[C@H](C(N)=O)CN(CO)[C@@H]1NO", "enthalpy_above_the_lowest_of_these_kcal_per_mol": 3.2}

### C11H17NO (±0.2 kcal/mol)

{"isomer": "C#C[C@H]1CC[C@@H]2CCCO[C@H]2[C@@H]1N", "enthalpy_above_the_lowest_of_these_kcal_per_mol": 0.0}
{"isomer": "C#C[C@H]1CC[C@@H]2CCCO[C@H]2[C@H]1N", "enthalpy_above_the_lowest_of_these_kcal_per_mol": 1.0}
{"isomer": "C#C[C@H]1CC[C@H]2CCCO[C@H]2[C@@H]1N", "enthalpy_above_the_lowest_of_these_kcal_per_mol": 6.2}
{"isomer": "C#C[C@H]1CC[C@H]2CCCO[C@@H]2[C@@H]1N", "enthalpy_above_the_lowest_of_these_kcal_per_mol": 8.0}

### C5H3F3O4 (±0.5 kcal/mol)

{"isomer": "O=C1C[C@H](OC(F)(F)F)C(=O)O1", "enthalpy_above_the_lowest_of_these_kcal_per_mol": 0.0}
{"isomer": "O=C(O)C(=O)CC(=O)C(F)(F)F", "enthalpy_above_the_lowest_of_these_kcal_per_mol": 12.9}
{"isomer": "CC(=O)OC(=O)C(=O)C(F)(F)F", "enthalpy_above_the_lowest_of_these_kcal_per_mol": 16.5}
{"isomer": "O=CC(=O)CC(=O)OC(F)(F)F", "enthalpy_above_the_lowest_of_these_kcal_per_mol": 17.5}
{"isomer": "O=C=C(CC(=O)O)OC(F)(F)F", "enthalpy_above_the_lowest_of_these_kcal_per_mol": 29.0}
{"isomer": "O=C(OC(F)(F)F)C(=O)[C@H]1CO1", "enthalpy_above_the_lowest_of_these_kcal_per_mol": 44.9}